Conformers, computed (gas phase, atoms numbered as in the SMILES, hydrogens last, ±0.4 kJ/mol)

**C=Cc1cc(OC)ccc1[Si@@](C)(CC)COC**

conformer: shape, ΔE (kJ/mol)
1: C1-C2-C3-C4 28°; C4-C5-O6-C7 -2°; C9-C10-Si11-C12 -2°; C10-Si11-C13-C14 -47°; C10-Si11-C15-O16 178°, 0.00
2: C1-C2-C3-C4 35°; C4-C5-O6-C7 -1°; C9-C10-Si11-C12 -134°; C10-Si11-C13-C14 -68°; C10-Si11-C15-O16 66°, 0.83
3: C1-C2-C3-C4 -29°; C4-C5-O6-C7 1°; C9-C10-Si11-C12 125°; C10-Si11-C13-C14 175°; C10-Si11-C15-O16 -71°, 1.02
4: C1-C2-C3-C4 28°; C4-C5-O6-C7 -180°; C9-C10-Si11-C12 120°; C10-Si11-C13-C14 177°; C10-Si11-C15-O16 -67°, 2.39
5: C1-C2-C3-C4 30°; C4-C5-O6-C7 0°; C9-C10-Si11-C12 -9°; C10-Si11-C13-C14 -176°; C10-Si11-C15-O16 165°, 2.55

**C=Cc1cc(OC)nc(C(=O)N2CC[C@@H]3CC[C@@H]32)c1**

1: C1-C2-C3-C4 -179°; C4-C5-O6-C7 179°; N8-C9-C10-O11 -163°; C9-C10-N12-C13 176°, 0.00
2: C1-C2-C3-C4 -17°; C4-C5-O6-C7 -180°; N8-C9-C10-O11 -162°; C9-C10-N12-C13 175°, 1.92
3: C1-C2-C3-C4 7°; C4-C5-O6-C7 -180°; N8-C9-C10-O11 -166°; C9-C10-N12-C13 176°, 1.96
4: C1-C2-C3-C4 173°; C4-C5-O6-C7 179°; N8-C9-C10-O11 -151°; C9-C10-N12-C13 3°, 2.41
5: C1-C2-C3-C4 17°; C4-C5-O6-C7 180°; N8-C9-C10-O11 147°; C9-C10-N12-C13 -178°, 3.44

**C=Cc1cc(OC)nc(C(=O)N2CC[C@@H]3CC[C@H]32)c1**

1: C1-C2-C3-C4 179°; C4-C5-O6-C7 175°; N8-C9-C10-O11 149°; C9-C10-N12-C13 177°, 0.00
2: C1-C2-C3-C4 -175°; C4-C5-O6-C7 175°; N8-C9-C10-O11 148°; C9-C10-N12-C13 179°, 0.06
3: C1-C2-C3-C4 3°; C4-C5-O6-C7 175°; N8-C9-C10-O11 148°; C9-C10-N12-C13 176°, 1.85
4: C1-C2-C3-C4 -13°; C4-C5-O6-C7 175°; N8-C9-C10-O11 148°; C9-C10-N12-C13 177°, 2.00

**C=Cc1cc(OC)nc2c1[C@@H](CC)[C@@H](Cl)N[C@@H]2[P@@](C)CBr**

1: C1-C2-C3-C4 35°; C4-C5-O6-C7 175°; C10-C11-C12-C13 -175°; N16-C17-P18-C19 51°; C17-P18-C20-Br21 -177°, 0.00
2: C1-C2-C3-C4 35°; C4-C5-O6-C7 -179°; C10-C11-C12-C13 -137°; N16-C17-P18-C19 61°; C17-P18-C20-Br21 -53°, 2.68
3: C1-C2-C3-C4 -124°; C4-C5-O6-C7 177°; C10-C11-C12-C13 -179°; N16-C17-P18-C19 -65°; C17-P18-C20-Br21 65°, 4.79
4: C1-C2-C3-C4 37°; C4-C5-O6-C7 176°; C10-C11-C12-C13 34°; N16-C17-P18-C19 52°; C17-P18-C20-Br21 -176°, 7.20
5: C1-C2-C3-C4 -122°; C4-C5-O6-C7 176°; C10-C11-C12-C13 -176°; N16-C17-P18-C19 50°; C17-P18-C20-Br21 -178°, 7.51

**C=Cc1cc(OC)nc2c1[C@@H](CC)[C@@H](Cl)N[C@H]2[P@@](C)CBr**

1: C1-C2-C3-C4 -32°; C4-C5-O6-C7 -179°; C10-C11-C12-C13 -67°; N16-C17-P18-C19 -151°; C17-P18-C20-Br21 -49°, 0.00
2: C1-C2-C3-C4 31°; C4-C5-O6-C7 177°; C10-C11-C12-C13 -67°; N16-C17-P18-C19 -169°; C17-P18-C20-Br21 -58°, 10.39
3: C1-C2-C3-C4 33°; C4-C5-O6-C7 -180°; C10-C11-C12-C13 -137°; N16-C17-P18-C19 -39°; C17-P18-C20-Br21 -170°, 11.60
4: C1-C2-C3-C4 32°; C4-C5-O6-C7 -180°; C10-C11-C12-C13 60°; N16-C17-P18-C19 -39°; C17-P18-C20-Br21 -172°, 12.25
5: C1-C2-C3-C4 33°; C4-C5-O6-C7 -179°; C10-C11-C12-C13 55°; N16-C17-P18-C19 92°; C17-P18-C20-Br21 -176°, 13.32

**C=Cc1cc(OC)nc2c1[C@@H](CC)[C@H](Cl)N[C@@H]2[P@@](C)CBr**

1: C1-C2-C3-C4 -31°; C4-C5-O6-C7 179°; C10-C11-C12-C13 -168°; N16-C17-P18-C19 144°; C17-P18-C20-Br21 -177°, 0.00
2: C1-C2-C3-C4 33°; C4-C5-O6-C7 177°; C10-C11-C12-C13 -64°; N16-C17-P18-C19 145°; C17-P18-C20-Br21 -178°, 3.09
3: C1-C2-C3-C4 34°; C4-C5-O6-C7 179°; C10-C11-C12-C13 -172°; N16-C17-P18-C19 -88°; C17-P18-C20-Br21 69°, 4.72
4: C1-C2-C3-C4 -31°; C4-C5-O6-C7 179°; C10-C11-C12-C13 -67°; N16-C17-P18-C19 145°; C17-P18-C20-Br21 -177°, 5.29
5: C1-C2-C3-C4 33°; C4-C5-O6-C7 177°; C10-C11-C12-C13 -63°; N16-C17-P18-C19 -86°; C17-P18-C20-Br21 69°, 7.40